Calculated geometry and vibrations (gas phase, Å, at the energy minimum)

CN(C)[C@@]1(/C=N\O)CCC[C@@H](F)S1, C8H15FN2OS

Frequencies (harmonic, cm-1): 60, 80, 114, 152, 168, 195, 199, 224, 232, 250, 278, 307, 335, 354, 396, 440, 455, 474, 492, 552, 602, 683, 741, 760, 812, 838, 855, 861, 883, 923, 951, 977, 1019, 1025, 1068, 1076, 1102, 1121, 1149, 1155, 1195, 1222, 1242, 1274, 1295, 1301, 1318, 1344, 1348, 1370, 1391, 1397, 1445, 1471, 1485, 1491, 1498, 1506, 1511, 1517, 1526, 1559, 1640, 3000, 3013, 3050, 3056, 3067, 3091, 3096, 3101, 3110, 3112, 3126, 3143, 3151, 3182, 3324
Zero-point energy: 147.7 kcal/mol
Entropy at 298.15 K (vibrations below 60 cm^-1 counted as 60): 472.6 J/(mol K)
Rotational constants (GHz): 1.072, 0.597, 0.499

28
C8H15FN2OS
C -0.0634 -0.4431 -2.7031
N -0.7978 -0.3083 -1.4449
C -1.5835 -1.5121 -1.1854
C 0.0517 0.1243 -0.3372
C 0.6149 1.5022 -0.6479
N -0.0030 2.5132 -1.1355
O -1.3206 2.3328 -1.5068
C -0.7515 0.1984 0.9666
C 0.0125 0.8289 2.1313
C 1.4503 0.3147 2.2939
C 1.6649 -1.0519 1.6853
F 0.8113 -1.9608 2.3094
S 1.4628 -1.0733 -0.1017
H 0.5050 0.4628 -2.9001
H 0.6195 -1.2999 -2.6919
H -0.7804 -0.5825 -3.5088
H -2.1241 -1.7600 -2.0957
H -2.3114 -1.3354 -0.3996
H -0.9516 -2.3610 -0.9066
H 1.6448 1.7021 -0.3824
H -1.4772 1.3602 -1.5244
H -1.6503 0.7855 0.7665
H -1.0567 -0.8081 1.2434
H -0.5522 0.6205 3.0386
H 0.0338 1.9117 2.0146
H 2.1610 0.9912 1.8196
H 1.7130 0.2619 3.3505
H 2.6783 -1.4139 1.8525

CN(C)[C@@]1(/C=N\O)CCC[C@H](F)S1, C8H15FN2OS

Frequencies (harmonic, cm-1): 77, 98, 104, 128, 173, 183, 213, 230, 245, 273, 286, 294, 338, 367, 406, 442, 453, 466, 495, 552, 604, 624, 718, 784, 811, 828, 870, 883, 896, 935, 952, 975, 987, 1026, 1069, 1091, 1094, 1121, 1137, 1155, 1194, 1214, 1223, 1279, 1297, 1302, 1331, 1343, 1360, 1381, 1392, 1404, 1448, 1473, 1475, 1486, 1499, 1504, 1505, 1517, 1525, 1552, 1640, 3007, 3010, 3040, 3045, 3058, 3083, 3093, 3096, 3102, 3107, 3110, 3146, 3150, 3201, 3356
Zero-point energy: 147.7 kcal/mol
Entropy at 298.15 K (vibrations below 60 cm^-1 counted as 60): 469.6 J/(mol K)
Rotational constants (GHz): 1.024, 0.590, 0.525

28
C8H15FN2OS
C -1.4319 -1.8235 -0.9971
N -0.1824 -1.6599 -0.2592
C -0.1341 -2.5911 0.8699
C 0.1622 -0.2884 0.1084
C 1.5826 -0.2563 0.6533
N 2.6155 -0.8477 0.1785
O 2.4322 -1.6751 -0.9141
C 0.0867 0.6407 -1.1088
C 0.4489 2.0871 -0.7903
C -0.5641 2.7401 0.1389
C -0.6524 2.0634 1.4874
F 0.5369 2.2984 2.1749
S -1.0165 0.3039 1.4260
H -1.3732 -1.3479 -1.9710
H -1.5858 -2.8885 -1.1549
H -2.2931 -1.4232 -0.4520
H -0.1605 -3.6065 0.4805
H 0.7924 -2.4562 1.4222
H -0.9771 -2.4563 1.5551
H 1.7868 0.3773 1.5054
H 1.4639 -1.8293 -0.9923
H -0.9244 0.6184 -1.5154
H 0.7684 0.2426 -1.8640
H 0.4851 2.6485 -1.7237
H 1.4462 2.1425 -0.3527
H -0.3010 3.7842 0.3136
H -1.5578 2.7172 -0.3122
H -1.4535 2.4855 2.0937

CN(C)[C@@]1(/C=N/O)CCCCS1, C8H16N2OS

Frequencies (harmonic, cm-1): 69, 80, 107, 139, 175, 194, 207, 230, 234, 276, 290, 354, 379, 385, 405, 407, 418, 424, 494, 552, 564, 670, 695, 826, 847, 865, 904, 952, 960, 973, 996, 1036, 1057, 1071, 1089, 1106, 1122, 1135, 1184, 1187, 1221, 1266, 1276, 1286, 1294, 1308, 1334, 1373, 1382, 1398, 1430, 1446, 1475, 1476, 1482, 1490, 1496, 1500, 1506, 1516, 1524, 1703, 2988, 2993, 3027, 3028, 3036, 3056, 3074, 3082, 3088, 3096, 3104, 3105, 3114, 3139, 3143, 3843
Zero-point energy: 151.8 kcal/mol
Entropy at 298.15 K (vibrations below 60 cm^-1 counted as 60): 466.7 J/(mol K)
Rotational constants (GHz): 0.885, 0.818, 0.589

28
C8H16N2OS
C 0.1316 2.0677 -1.8304
N -0.2093 1.8014 -0.4391
C 0.5235 2.7140 0.4328
C -0.1144 0.4073 -0.0219
C -0.8063 0.3290 1.3157
N -0.2533 -0.1328 2.3615
O -1.1539 -0.1000 3.4406
C -0.8913 -0.4974 -0.9886
C -0.8844 -1.9721 -0.5962
C 0.5138 -2.5763 -0.6396
C 1.4555 -1.9026 0.3430
S 1.6530 -0.1293 0.0365
H 0.0471 3.1406 -1.9916
H -0.5654 1.5788 -2.5041
H 1.1520 1.7584 -2.0857
H 1.6100 2.6457 0.3005
H 0.2962 2.5051 1.4751
H 0.2107 3.7320 0.2075
H -1.8360 0.6835 1.3405
H -0.6225 -0.4444 4.1616
H -0.4532 -0.4041 -1.9813
H -1.9166 -0.1197 -1.0390
H -1.3049 -2.0994 0.4045
H -1.5376 -2.5128 -1.2823
H 0.9195 -2.4861 -1.6498
H 0.4607 -3.6410 -0.4009
H 2.4635 -2.3085 0.2628
H 1.1120 -2.0371 1.3680